**Conformers (computed, isolated molecules, atoms numbered as in the SMILES, hydrogens last, ±0.1 kcal/mol)**

C=C(C)C[C@H](OC(C)=O)OC(F)(F)F:

conformer,shape,ΔE (kcal/mol)
1,C1-C2-C4-C5 110°; C2-C4-C5-O6 -64°; C4-C5-O6-C7 114°; C5-O6-C7-C8 178°; C4-C5-O10-C11 -155°,0.00
2,C1-C2-C4-C5 113°; C2-C4-C5-O6 -64°; C4-C5-O6-C7 116°; C5-O6-C7-C8 179°; C4-C5-O10-C11 -152°,0.02
3,C1-C2-C4-C5 -113°; C2-C4-C5-O6 -177°; C4-C5-O6-C7 93°; C5-O6-C7-C8 176°; C4-C5-O10-C11 -147°,0.96
4,C1-C2-C4-C5 -84°; C2-C4-C5-O6 -60°; C4-C5-O6-C7 136°; C5-O6-C7-C8 176°; C4-C5-O10-C11 -160°,1.36
5,C1-C2-C4-C5 -115°; C2-C4-C5-O6 40°; C4-C5-O6-C7 78°; C5-O6-C7-C8 -179°; C4-C5-O10-C11 -148°,1.64

CO/C(CCc1ccccc1)=N\CC(N)=O:

conformer,shape,ΔE (kcal/mol)
1,C1-O2-C3-C4 1°; O2-C3-C4-C5 -105°; C3-C4-C5-C6 64°; C4-C5-C6-C7 -85°; C3-N12-C13-C14 177°,0.00
2,C1-O2-C3-C4 -2°; O2-C3-C4-C5 -103°; C3-C4-C5-C6 64°; C4-C5-C6-C7 -85°; C3-N12-C13-C14 -178°,0.02
3,C1-O2-C3-C4 1°; O2-C3-C4-C5 -180°; C3-C4-C5-C6 179°; C4-C5-C6-C7 92°; C3-N12-C13-C14 178°,0.28
4,C1-O2-C3-C4 6°; O2-C3-C4-C5 179°; C3-C4-C5-C6 66°; C4-C5-C6-C7 45°; C3-N12-C13-C14 158°,0.51
5,C1-O2-C3-C4 -22°; O2-C3-C4-C5 -77°; C3-C4-C5-C6 -58°; C4-C5-C6-C7 -82°; C3-N12-C13-C14 155°,0.79

C#CCSC[S@](C)=O:

conformer,shape,ΔE (kcal/mol)
1,C2-C3-S4-C5 60°; C3-S4-C5-S6 78°; S4-C5-S6-C7 63°,0.00
2,C2-C3-S4-C5 -61°; C3-S4-C5-S6 -80°; S4-C5-S6-C7 174°,0.73
3,C2-C3-S4-C5 179°; C3-S4-C5-S6 -76°; S4-C5-S6-C7 -72°,2.31
4,C2-C3-S4-C5 -176°; C3-S4-C5-S6 -78°; S4-C5-S6-C7 178°,2.33
5,C2-C3-S4-C5 56°; C3-S4-C5-S6 73°; S4-C5-S6-C7 -175°,2.41

C/N=C/CCc1ccccc1:

conformer,shape,ΔE (kcal/mol)
1,N2-C3-C4-C5 0°; C3-C4-C5-C6 180°; C4-C5-C6-C7 -90°,0.00
2,N2-C3-C4-C5 1°; C3-C4-C5-C6 179°; C4-C5-C6-C7 96°,0.02
3,N2-C3-C4-C5 -113°; C3-C4-C5-C6 -61°; C4-C5-C6-C7 -74°,0.50
4,N2-C3-C4-C5 -109°; C3-C4-C5-C6 -60°; C4-C5-C6-C7 -78°,0.51
5,N2-C3-C4-C5 -112°; C3-C4-C5-C6 -178°; C4-C5-C6-C7 102°,0.57